**Geometry, calculated (isolated molecules, Å, at the energy minimum)**

27
C10H14O2Si
H 0.3902 1.0482 -0.8628
H -0.8025 -1.9028 0.5359
Si -1.8736 0.0639 -0.4665
H -2.7553 1.0988 0.1243
H -0.6078 -1.5249 -4.6185
H 2.5550 1.8038 3.6096
C 0.3545 -1.2880 -4.1665
C 0.4529 1.4298 3.3710
C 0.1141 -0.7957 -2.7724
H -0.8622 2.0334 -1.6234
H 0.8305 -0.5206 -4.7696
C 1.1936 -0.4078 1.4264
H -2.0507 -1.2360 1.5947
H 3.2103 0.1599 1.8764
C -0.5411 1.0129 -1.4311
H -1.5645 0.8521 2.9257
C -0.5179 0.7018 2.6917
C 1.7996 1.2408 3.0804
C 2.1657 0.3181 2.1062
O 0.2178 -1.4651 -1.7697
O -0.2654 0.4824 -2.7524
H 0.9608 -2.1862 -4.1317
C -0.1620 -0.2291 1.7134
C -1.2113 -0.9808 0.9445
H 0.1572 2.1417 4.1291
H -2.6671 -0.7304 -1.4282
H 1.4790 -1.1203 0.6634
SMILES: CC(=O)OC[SiH2]Cc1ccccc1

16
C3H9NO2Si
H -1.5402 1.6346 1.3828
O 0.4771 1.1103 0.2105
C 2.5247 0.6305 -0.9530
Si -1.2671 -0.7041 1.0253
H 2.6964 0.3291 -1.9816
N -2.0432 0.7660 1.3872
H 3.1514 0.0164 -0.3075
O 0.5725 -0.6637 -1.1417
H -2.8559 0.7801 1.9758
H -1.4457 -0.2942 -1.4207
C 1.0956 0.4132 -0.5649
H -0.9624 -1.9642 -1.1132
H -2.3066 -1.7260 1.2955
H 2.7838 1.6729 -0.8037
H -0.0668 -1.0678 1.8098
C -0.8136 -0.9329 -0.8008
SMILES: CC(=O)OC[SiH2]N

22
C5H13O2PSi
H 0.9655 -2.0197 -1.0409
C 2.4493 -0.4980 2.2844
C 1.4238 -1.0465 -1.2090
H -2.5709 1.7939 -1.5565
H -0.7458 -0.2701 -2.6905
H -2.7321 -0.6802 -0.6379
O 0.6746 -1.7332 1.2318
H -2.8349 2.5201 0.0355
H 3.5158 -0.5476 2.0843
Si 0.1295 0.2720 -1.6214
H -1.7069 -1.3656 0.6491
H 2.1743 0.5487 2.4096
H -2.9803 -0.2113 1.0537
H 2.1978 -1.0441 3.1865
H -1.4644 3.0394 -0.9424
C -2.2304 -0.4748 0.3081
C 1.6637 -1.0491 1.1354
O 2.1842 -0.6612 -0.0413
C -2.0736 2.1801 -0.6663
P -1.0212 0.9143 0.1833
H 0.8272 1.4675 -2.1450
H 2.1547 -1.1346 -2.0103
SMILES: CC(=O)OC[SiH2]P(C)C